One bond to hydrogen stretched or pressed, calculated positions (Å) and forces (eV/Å, ±0.009). Atoms in the order of the SMILES, hydrogens last

molecule,bond,relaxed length (Å),length (Å),"force on H, away from its neighbour (eV/Å)",energy above the relaxed shape (eV)
Cc1cccc(CCl)c1,C4–H14,1.08,1.40,-4.76,1.04
C#CC[C@H]1C=CC1,C5–H12,1.08,1.41,-4.72,1.03
CC(=O)[C@H](O)C#N,C1–H10,1.09,1.00,3.87,0.16

Cc1cccc(CCl)c1

C1: at (2.52, -0.69, 0.57); force (-0.02, -0.03, 0.01)
C2: at (1.06, -0.34, 0.54); force (-0.05, 0.04, -0.09)
C3: at (0.25, -0.54, 1.65); force (-0.14, -0.10, 0.40)
C4: at (-1.11, -0.25, 1.61); force (-2.32, -0.58, 3.27)
C5: at (-1.68, 0.25, 0.45); force (-0.29, -0.03, 0.27)
C6: at (-0.88, 0.46, -0.68); force (0.07, -0.03, 0.02)
C7: at (-1.49, 0.99, -1.94); force (-0.02, 0.00, 0.03)
Cl8: at (-2.05, -0.34, -3.00); force (0.01, 0.01, 0.01)
C9: at (0.48, 0.17, -0.62); force (0.04, 0.00, -0.04)
H10: at (3.09, -0.04, -0.09); force (0.00, 0.01, 0.00)
H11: at (2.92, -0.59, 1.58); force (0.01, 0.00, 0.01)
H12: at (2.68, -1.72, 0.25); force (0.00, 0.01, 0.01)
H13: at (0.69, -0.92, 2.56); force (0.01, 0.00, -0.03)
H14: at (-1.90, -0.46, 2.75); force (2.70, 0.70, -3.86)
H15: at (-2.73, 0.48, 0.41); force (0.02, 0.00, -0.01)
H16: at (-2.36, 1.61, -1.74); force (0.00, 0.00, -0.01)
H17: at (-0.77, 1.56, -2.52); force (0.00, -0.01, 0.00)
H18: at (1.09, 0.33, -1.50); force (-0.01, 0.00, 0.01)

C#CC[C@H]1C=CC1

C1: at (-1.06, 2.32, 1.81); force (0.01, 0.00, 0.00)
C2: at (-0.98, 1.18, 1.42); force (0.01, 0.01, 0.00)
C3: at (-0.83, -0.18, 0.92); force (-0.01, 0.00, -0.01)
C4: at (0.49, -0.38, 0.19); force (-0.04, -0.01, 0.32)
C5: at (0.66, -1.68, -0.56); force (0.14, -3.89, 1.32)
C6: at (0.75, -1.09, -1.76); force (0.05, -0.34, -0.26)
C7: at (0.59, 0.31, -1.21); force (0.03, -0.14, 0.07)
H8: at (-1.14, 3.32, 2.16); force (-0.01, -0.01, 0.00)
H9: at (-0.90, -0.88, 1.76); force (0.02, -0.01, -0.01)
H10: at (-1.65, -0.42, 0.24); force (0.00, -0.01, 0.00)
H11: at (1.32, -0.13, 0.85); force (-0.01, -0.02, -0.02)
H12: at (0.71, -3.02, -0.13); force (-0.17, 4.48, -1.47)
H13: at (0.89, -1.46, -2.76); force (0.00, 0.02, 0.03)
H14: at (-0.31, 0.84, -1.50); force (-0.02, -0.03, 0.01)
H15: at (1.45, 0.97, -1.34); force (-0.01, -0.05, 0.02)

CC(=O)[C@H](O)C#N

C1: at (-0.56, -1.33, -0.71); force (-0.43, 3.64, -0.35)
C2: at (0.34, -0.62, 0.25); force (-0.04, 0.10, -0.07)
O3: at (0.95, -1.15, 1.15); force (0.01, -0.03, 0.03)
C4: at (0.51, 0.91, 0.09); force (0.01, -0.01, 0.00)
O5: at (1.35, 1.42, 1.06); force (0.00, 0.01, 0.01)
C6: at (-0.82, 1.54, 0.13); force (-0.02, 0.00, 0.00)
N7: at (-1.89, 2.00, 0.13); force (0.01, 0.00, 0.00)
H8: at (-0.34, -1.03, -1.73); force (-0.01, 0.06, -0.01)
H9: at (-1.59, -1.06, -0.50); force (0.02, 0.05, -0.02)
H10: at (-0.44, -2.32, -0.60); force (0.44, -3.82, 0.40)
H11: at (0.92, 1.08, -0.91); force (0.00, 0.00, 0.01)
H12: at (1.57, 0.66, 1.63); force (0.00, 0.00, 0.00)